**Heats of reaction, computed (isolated molecules, 298.15 K, ±3 kJ/mol)**

reaction: type, heat of reaction (kJ/mol), ΔG (kJ/mol)
- COC(=O)N1CCC(O)CC1 -> COC(=O)N1CCC(=O)CC1 + [H][H] (hydrogen): loss of hydrogen from the alcohol, 63, 27
- COC(CCN)=NCSC + [H][H] (hydrogen) -> COC(CCN)NCSC: hydrogenation of the C=N bond, -50, -14
- FC(F)(F)OC1CCC1Oc1ccccc1 + ClCl (chlorine) -> FC(F)(F)OC1CCC1Oc1ccccc1Cl + Cl (hydrogen chloride): chlorination of the aromatic ring, -111, -108
- ON1CCN(Br)CC1 + ClCl (chlorine) -> ON1CCN(Br)C(Cl)C1 + Cl (hydrogen chloride): chlorination of a saturated carbon, -121, -118
- COCC(=O)c1cccc(C)c1 + C (methane) -> CCOC + Cc1cccc(C=O)c1: exchange of groups with methane, 20, 10
- CC(=O)CC=CC(=O)OCC(N)=O + BrBr (bromine) -> CC(=O)CC(Br)C(Br)C(=O)OCC(N)=O: addition of bromine to the C=C bond, -98, -50